Bond lengths and angles (computed, isolated molecules, atoms numbered as in the SMILES, hydrogens last)

**CC(=O)C[C@H](F)CC#N**

bond: length (Å)
C1-C2: 1.503
C2=O3: 1.213
C2-C4: 1.513
C4-C5: 1.512
C5-F6: 1.389
C5-C7: 1.522
C7-C8: 1.462
C8#N9: 1.156
C1-H10: 1.085
C1-H11: 1.090
C1-H12: 1.090
C4-H13: 1.093
C4-H14: 1.092
C5-H15: 1.089
C7-H16: 1.088
C7-H17: 1.088

angle: value (degrees)
C1-C2-O3: 122.3
C1-C2-C4: 116.2
O3-C2-C4: 121.5
C2-C4-C5: 113.3
C4-C5-F6: 107.6
C4-C5-C7: 114.7
F6-C5-C7: 108.2
C5-C7-C8: 112.3
C7-C8-N9: 177.6

**O=C[C@H]1C[C@H](NCS)N[C@H]1CCO**

bond: length (Å)
O1=C2: 1.213
C2-C3: 1.504
C3-C4: 1.531
C4-C5: 1.548
C5-N6: 1.458
N6-C7: 1.434
C7-S8: 1.847
C5-N9: 1.460
N9-C10: 1.462
C10-C11: 1.519
C11-C12: 1.512
C12-O13: 1.425
C10-C3: 1.557
C2-H14: 1.100
C3-H15: 1.088
C4-H16: 1.089
C4-H17: 1.088
C5-H18: 1.094
N6-H19: 1.012
C7-H20: 1.087
C7-H21: 1.087
S8-H22: 1.337
N9-H23: 1.014
C10-H24: 1.093
C11-H25: 1.093
C11-H26: 1.091
C12-H27: 1.092
C12-H28: 1.094
O13-H29: 0.958

angle: value (degrees)
O1-C2-C3: 123.0
C2-C3-C4: 112.0
C2-C3-C10: 109.2
C4-C3-C10: 101.6
C3-C4-C5: 105.0
C4-C5-N6: 110.5
C4-C5-N9: 107.3
N6-C5-N9: 107.7
C5-N6-C7: 115.1
N6-C7-S8: 117.7
C5-N9-C10: 106.3
N9-C10-C11: 110.6
N9-C10-C3: 104.1
C11-C10-C3: 118.5

**O=C[C@H]1C[C@H](NCS)N[C@@H]1CCO**

bond: length (Å)
O1=C2: 1.207
C2-C3: 1.504
C3-C4: 1.531
C4-C5: 1.530
C5-N6: 1.443
N6-C7: 1.442
C7-S8: 1.837
C5-N9: 1.463
N9-C10: 1.464
C10-C11: 1.516
C11-C12: 1.514
C12-O13: 1.422
C10-C3: 1.566
C2-H14: 1.106
C3-H15: 1.094
C4-H16: 1.090
C4-H17: 1.089
C5-H18: 1.099
N6-H19: 1.012
C7-H20: 1.087
C7-H21: 1.085
S8-H22: 1.337
N9-H23: 1.019
C10-H24: 1.093
C11-H25: 1.094
C11-H26: 1.092
C12-H27: 1.093
C12-H28: 1.092
O13-H29: 0.958

angle: value (degrees)
O1-C2-C3: 125.2
C2-C3-C4: 114.5
C2-C3-C10: 109.6
C4-C3-C10: 104.9
C3-C4-C5: 103.3
C4-C5-N6: 112.6
C4-C5-N9: 105.8
N6-C5-N9: 109.9
C5-N6-C7: 114.8
N6-C7-S8: 117.4
C5-N9-C10: 103.8
N9-C10-C11: 112.2
N9-C10-C3: 105.9
C11-C10-C3: 114.0

**O=C[C@H]1C[C@@H](NCS)N[C@@H]1CCO**

bond: length (Å)
O1=C2: 1.207
C2-C3: 1.515
C3-C4: 1.531
C4-C5: 1.521
C5-N6: 1.468
N6-C7: 1.439
C7-S8: 1.839
C5-N9: 1.447
N9-C10: 1.477
C10-C11: 1.522
C11-C12: 1.512
C12-O13: 1.426
C10-C3: 1.540
C2-H14: 1.105
C3-H15: 1.093
C4-H16: 1.088
C4-H17: 1.087
C5-H18: 1.093
N6-H19: 1.013
C7-H20: 1.086
C7-H21: 1.087
S8-H22: 1.337
N9-H23: 1.012
C10-H24: 1.093
C11-H25: 1.093
C11-H26: 1.092
C12-H27: 1.093
C12-H28: 1.092
O13-H29: 0.958

angle: value (degrees)
O1-C2-C3: 123.7
C2-C3-C4: 110.6
C2-C3-C10: 112.7
C4-C3-C10: 104.7
C3-C4-C5: 100.7
C4-C5-N6: 109.7
C4-C5-N9: 101.0
N6-C5-N9: 110.6
C5-N6-C7: 116.7
N6-C7-S8: 117.4
C5-N9-C10: 107.5
N9-C10-C11: 110.7
N9-C10-C3: 103.9
C11-C10-C3: 113.1